One bond to hydrogen stretched or pressed: calculated positions (Å) and forces (kcal/mol/Å, ±0.2); atoms in the order of the SMILES, hydrogens last

molecule,bond,relaxed length (Å),length (Å),"force on H, away from its neighbour (kcal/mol/Å)",energy above the relaxed shape (kcal/mol)
COC/C=C/C=C=O,C5–H15,1.085,0.955,151.5,8.7
C=C(C)[C@H]1COC(=O)[C@H]1OC(F)(F)F,C5–H22,1.090,0.958,146.1,8.4
CN(CC(C)(C)C)C(=O)CB(O)O,C6–H24,1.092,1.420,-101.3,22.5
C=CC[C@H]1CC[C@H](CC#N)C1,C8–H23,1.091,0.959,145.6,8.3

COC/C=C/C=C=O

atom x y z Fx Fy Fz
C1 0.374 2.116 1.190 -0.5 -0.6 0.8
O2 1.361 1.170 1.536 -0.2 0.7 -0.1
C3 0.910 -0.163 1.371 -1.6 -0.2 -0.5
C4 0.724 -0.541 -0.064 4.3 0.2 -2.8
C5 -0.452 -0.923 -0.574 115.8 5.5 -86.6
C6 -0.656 -1.300 -1.964 3.0 0.3 -1.7
C7 -1.837 -1.662 -2.430 0.1 -0.1 0.0
O8 -2.875 -1.982 -2.837 -0.6 -0.2 -0.2
H9 0.797 3.099 1.376 0.0 -0.1 0.0
H10 -0.524 1.987 1.806 0.8 0.1 -0.4
H11 0.088 2.038 0.138 0.0 0.1 -0.2
H12 -0.029 -0.316 1.919 0.3 0.2 0.2
H13 1.679 -0.780 1.834 0.2 -0.4 0.2
H14 1.601 -0.481 -0.701 0.0 0.2 0.7
H15 -1.215 -0.959 -0.001 -121.1 -5.7 90.8
H16 0.156 -1.295 -2.676 -0.6 -0.1 0.0

C=C(C)[C@H]1COC(=O)[C@H]1OC(F)(F)F

atom x y z Fx Fy Fz
C1 -2.038 1.246 0.555 -0.4 0.5 0.3
C2 -1.280 0.380 -0.117 0.6 -0.1 0.0
C3 -1.292 0.299 -1.616 -0.3 0.3 0.1
C4 -0.373 -0.557 0.639 -0.9 1.3 -1.6
C5 -0.593 -2.034 0.282 -36.7 84.8 -105.5
O6 0.278 -2.323 -0.828 1.9 0.1 -2.3
C7 1.250 -1.391 -0.927 -0.8 -0.2 0.2
O8 2.072 -1.373 -1.788 0.2 0.0 -0.1
C9 1.099 -0.423 0.243 0.0 -0.2 -0.4
O10 1.511 0.867 -0.169 -0.1 -0.1 -0.1
C11 2.025 1.637 0.804 0.7 -0.3 0.5
F12 1.191 1.769 1.844 0.1 0.1 -0.2
F13 3.164 1.140 1.295 -0.4 0.1 -0.1
F14 2.267 2.828 0.303 -0.1 0.2 0.0
H15 -2.703 1.925 0.038 0.1 -0.3 0.1
H16 -2.005 1.304 1.635 -0.1 0.0 -0.2
H17 -0.312 0.543 -2.030 0.0 0.0 -0.1
H18 -1.547 -0.704 -1.962 0.1 0.0 0.0
H19 -2.016 0.998 -2.026 0.1 -0.1 0.0
H20 -0.508 -0.401 1.706 0.0 -0.1 0.5
H21 -1.609 -2.248 -0.036 -0.8 2.0 -1.8
H22 -0.357 -2.612 1.009 36.8 -88.1 110.6
H23 1.746 -0.790 1.044 0.1 0.2 0.0

CN(CC(C)(C)C)C(=O)CB(O)O

atom x y z Fx Fy Fz
C1 0.851 1.114 1.621 0.6 0.5 0.4
N2 0.673 0.551 0.291 -0.4 0.1 0.3
C3 1.215 -0.772 0.006 0.5 0.1 -0.4
C4 0.276 -1.948 0.314 9.1 -0.8 4.9
C5 -0.997 -1.849 -0.520 -2.3 -0.3 2.2
C6 -0.088 -1.986 1.797 66.2 -3.4 42.9
C7 1.031 -3.224 -0.052 0.7 0.4 -0.5
C8 0.142 1.276 -0.724 -0.2 0.4 0.4
O9 0.086 0.819 -1.870 0.0 -0.3 -0.5
C10 -0.370 2.660 -0.396 0.0 0.0 0.2
B11 -1.271 3.329 -1.519 0.3 0.2 0.1
O12 -1.900 4.492 -1.180 0.1 0.1 0.5
O13 -1.412 2.811 -2.756 0.3 -0.9 -0.3
H14 -0.094 1.224 2.152 0.0 0.0 0.0
H15 1.481 0.440 2.194 -0.3 -0.2 -0.1
H16 1.340 2.086 1.578 -0.2 -0.1 -0.2
H17 1.471 -0.793 -1.051 -0.1 0.0 -0.5
H18 2.133 -0.887 0.586 -0.5 -0.3 0.2
H19 -1.650 -2.696 -0.304 -0.1 0.0 -0.3
H20 -1.547 -0.935 -0.293 -0.2 0.2 -0.2
H21 -0.770 -1.844 -1.585 0.6 0.1 0.8
H22 -0.666 -1.110 2.087 5.4 1.0 4.3
H23 -0.693 -2.867 2.012 5.6 -1.4 4.0
H24 1.074 -2.048 2.611 -83.3 4.2 -57.5
H25 1.939 -3.328 0.544 -0.5 0.3 0.0
H26 1.313 -3.222 -1.105 -0.4 0.0 -0.2
H27 0.408 -4.100 0.129 -0.3 -0.4 0.1
H28 0.496 3.311 -0.231 -0.1 -0.1 0.0
H29 -0.904 2.663 0.556 0.2 -0.1 -0.1
H30 -2.404 4.839 -1.918 -0.2 0.0 -0.3
H31 -0.897 1.981 -2.786 -0.4 0.6 -0.1

C=CC[C@H]1CC[C@H](CC#N)C1

atom x y z Fx Fy Fz
C1 -1.838 -0.516 -3.194 0.2 0.8 0.4
C2 -0.610 -0.187 -2.795 -0.5 -0.2 -0.4
C3 -0.289 0.957 -1.886 0.9 0.0 0.1
C4 0.375 0.505 -0.589 -0.9 -0.1 0.3
C5 0.747 1.648 0.354 0.4 0.5 -0.7
C6 1.000 0.931 1.673 0.1 0.0 1.2
C7 -0.134 -0.103 1.749 -0.3 -1.1 -2.1
C8 0.234 -1.352 2.556 -35.7 -35.2 -129.2
C9 1.355 -2.074 1.951 0.4 -1.4 -2.8
N10 2.241 -2.618 1.444 -0.2 0.3 0.3
C11 -0.514 -0.403 0.279 -0.5 0.9 -0.6
H12 -2.016 -1.359 -3.845 0.1 -0.4 -0.2
H13 -2.700 0.061 -2.880 0.1 -0.2 0.0
H14 0.231 -0.788 -3.128 -0.1 0.0 0.1
H15 -1.205 1.505 -1.650 -0.2 0.0 0.1
H16 0.382 1.652 -2.399 -0.2 0.0 -0.1
H17 1.292 -0.040 -0.835 0.1 0.0 0.0
H18 1.602 2.226 0.004 -0.2 -0.1 0.1
H19 -0.102 2.332 0.452 0.0 0.0 0.0
H20 1.964 0.419 1.625 0.1 0.2 -0.1
H21 1.017 1.593 2.540 0.0 -0.2 -0.4
H22 -0.988 0.348 2.254 -0.2 0.1 0.4
H23 0.480 -1.117 3.453 36.7 36.8 136.0
H24 -0.614 -2.035 2.615 -0.5 -0.3 -2.3
H25 -0.379 -1.455 0.026 0.0 -0.1 0.1
H26 -1.566 -0.169 0.103 0.3 0.0 -0.2